# Conformers of CC(=O)CC(=O)/C=C\COC(C)=O (computed, gas phase, atoms numbered as in the SMILES, hydrogens last, ±0.4 kJ/mol)

| conformer | shape | relative energy (kJ/mol) |
| --- | --- | --- |
| 1 | C1-C2-C4-C5 -84°; C2-C4-C5-O6 108°; C4-C5-C7-C8 -174°; C7-C8-C9-O10 167°; C8-C9-O10-C11 76° | 0.00 |
| 2 | C1-C2-C4-C5 73°; C2-C4-C5-O6 2°; C4-C5-C7-C8 132°; C7-C8-C9-O10 -114°; C8-C9-O10-C11 78° | 1.41 |
| 3 | C1-C2-C4-C5 89°; C2-C4-C5-O6 -94°; C4-C5-C7-C8 138°; C7-C8-C9-O10 -116°; C8-C9-O10-C11 78° | 2.30 |
| 4 | C1-C2-C4-C5 73°; C2-C4-C5-O6 -6°; C4-C5-C7-C8 179°; C7-C8-C9-O10 -179°; C8-C9-O10-C11 180° | 4.16 |
| 5 | C1-C2-C4-C5 -78°; C2-C4-C5-O6 75°; C4-C5-C7-C8 28°; C7-C8-C9-O10 -136°; C8-C9-O10-C11 81° | 6.12 |